## Conformers, calculated (isolated molecules, atoms numbered as in the SMILES, hydrogens last, ±0.4 kJ/mol)

### O=CC(=O)CC(=O)[N+](=O)[O-]

conformer	shape	ΔE (kJ/mol)
1	O1-C2-C3-O4 175°; C2-C3-C5-C6 -30°; C3-C5-C6-O7 135°; C5-C6-N8-O9 4°	0.00
2	O1-C2-C3-O4 -173°; C2-C3-C5-C6 134°; C3-C5-C6-O7 124°; C5-C6-N8-O9 -177°	1.98
3	O1-C2-C3-O4 174°; C2-C3-C5-C6 -66°; C3-C5-C6-O7 -11°; C5-C6-N8-O9 -178°	6.71
4	O1-C2-C3-O4 178°; C2-C3-C5-C6 -54°; C3-C5-C6-O7 -44°; C5-C6-N8-O9 -172°	7.40

### CO/C(CC(N)=O)=N/Cc1ccc(F)cc1

conformer	shape	ΔE (kJ/mol)
1	C1-O2-C3-C4 -176°; O2-C3-C4-C5 86°; C3-C4-C5-N6 -59°; C4-C5-N6-H22 10°; C3-N8-C9-C10 110°	0.00
2	C1-O2-C3-C4 -178°; O2-C3-C4-C5 89°; C3-C4-C5-N6 -62°; C4-C5-N6-H22 173°; C3-N8-C9-C10 -84°	2.86
3	C1-O2-C3-C4 -177°; O2-C3-C4-C5 87°; C3-C4-C5-N6 -60°; C4-C5-N6-H22 175°; C3-N8-C9-C10 -83°	3.18
4	C1-O2-C3-C4 178°; O2-C3-C4-C5 -85°; C3-C4-C5-N6 59°; C4-C5-N6-H22 -10°; C3-N8-C9-C10 -174°	5.89

### CO/C(CC(N)=O)=N\Cc1ccc(F)cc1

conformer	shape	ΔE (kJ/mol)
1	C1-O2-C3-C4 9°; O2-C3-C4-C5 79°; C3-C4-C5-N6 51°; C4-C5-N6-H22 -176°; C3-N8-C9-C10 -87°	0.00
2	C1-O2-C3-C4 -10°; O2-C3-C4-C5 -80°; C3-C4-C5-N6 -56°; C4-C5-N6-H22 11°; C3-N8-C9-C10 89°	0.05
3	C1-O2-C3-C4 0°; O2-C3-C4-C5 -88°; C3-C4-C5-N6 -60°; C4-C5-N6-H22 174°; C3-N8-C9-C10 168°	2.45
4	C1-O2-C3-C4 -2°; O2-C3-C4-C5 -87°; C3-C4-C5-N6 -62°; C4-C5-N6-H22 173°; C3-N8-C9-C10 168°	2.89
5	C1-O2-C3-C4 0°; O2-C3-C4-C5 -88°; C3-C4-C5-N6 -62°; C4-C5-N6-H22 173°; C3-N8-C9-C10 -86°	4.03